## Computed acidities (isolated molecules, 298.15 K, ±0.5 kcal/mol)

### OOCS

ion formed  atom  deprotonation enthalpy (kcal/mol)
OOC[S-]     S     339.8

### Oc1cccc(C=CN2CCCN2)n1

ion formed                atom  deprotonation enthalpy (kcal/mol)
[O-]c1cccc(C=CN2CCCN2)n1  O     349.6
Oc1cccc(C=CN2CCC[N-]2)n1  N     362.2